# Bonds broken and formed (calculated, gas phase, 298.15 K, bond dissociation enthalpies in kcal/mol, machine-learned potential, ±0.5 kcal/mol)

CC(=S)B(O)O + chloromethane, CCl → methane, C + OB(O)C(=S)CCl
Broken: H-C in CC(=S)B(O)O 81.6, C-Cl in chloromethane, CCl 83.6
Formed: H-C in methane, C 104.7, C-Cl in OB(O)C(=S)CCl 61.3
ΔH = 165.2 - 166.0 = -0.8 kcal/mol

CC(=S)C(C)(C)C + methane, C → CCC(=S)C(C)(C)C + hydrogen, [H][H]
Broken: C-H in CC(=S)C(C)(C)C 83.0, C-H in methane, C 104.7
Formed: C-C in CCC(=S)C(C)(C)C 70.5, H-H in hydrogen, [H][H] 104.1
ΔH = 187.7 - 174.6 = 13.1 kcal/mol

CC(=S)C(C)C + hydrogen peroxide, OO → CC(=S)C(C)CO + water, O
Broken: C-H in CC(=S)C(C)C 101.7, O-O in hydrogen peroxide, OO 50.1
Formed: C-O in CC(=S)C(C)CO 96.2, H-O in water, O 118.6
ΔH = 151.8 - 214.8 = -63.0 kcal/mol